**Computed molecules in contact (gas phase, best geometry found, against the relaxed molecules far apart, from a machine-learned potential, ±0.1 kcal/mol)**

{"pair": "C#CCSC with c1ccoc1", "interaction_energy_kcal_per_mol": -3.9, "closest_contact": "H···O 2.56 Å"}